Calculated positions (Å) and forces (eV/Å, ±0.009), distorted molecules. Atoms in the order of the SMILES, hydrogens last

# C1CC([C@H]2N[C@H]2C2CC2)C1

Energy above the relaxed shape: 0.255 eV

atom x y z Fx Fy Fz
C1 -1.426 2.521 1.255 1.304 -1.623 0.886
C2 -1.751 1.126 0.664 -1.245 0.461 -0.743
C3 -0.309 0.999 0.210 1.028 0.230 -0.499
C4 0.000 0.415 -1.138 -0.897 0.638 -0.771
N5 1.353 -0.094 -1.368 1.093 0.441 -1.701
C6 0.239 -1.033 -1.343 -0.226 -0.141 0.657
C7 0.229 -2.022 -0.213 -1.188 -0.215 -0.149
C8 1.330 -3.025 -0.169 0.135 -1.518 -0.045
C9 1.249 -1.981 0.893 -0.363 0.368 -0.723
C10 -0.162 2.528 0.354 -1.125 0.584 -0.468
H11 -1.138 2.384 2.309 -0.040 0.177 -0.269
H12 -2.147 3.284 1.206 -0.824 1.005 -0.301
H13 -2.166 0.373 1.322 -0.015 -0.145 0.090
H14 -2.438 1.248 -0.212 0.532 -0.206 0.560
H15 0.324 0.515 0.943 -0.080 -0.174 0.243
H16 -0.478 0.961 -1.998 0.454 -0.592 0.919
H17 1.675 0.092 -2.363 -0.650 -0.289 1.711
H18 -0.104 -1.438 -2.277 -0.002 -0.114 -0.332
H19 -0.789 -2.394 0.043 0.897 0.328 -0.165
H20 1.066 -4.076 0.098 0.343 1.066 -0.265
H21 2.110 -2.923 -0.925 -0.201 -0.036 0.310
H22 0.903 -2.240 1.861 -0.100 -0.254 0.651
H23 1.920 -1.155 0.819 0.455 0.222 0.088
H24 -0.412 3.042 -0.585 0.141 -0.229 0.050
H25 0.733 2.970 0.740 0.575 0.017 0.268

# Cc1ccc([C@H]2C=CCC[C@H]2S)cc1

Energy above the relaxed shape: 2.043 eV

atom x y z Fx Fy Fz
C1 3.521 2.397 1.562 -1.919 -0.777 3.338
C2 2.197 1.636 1.284 2.117 1.797 -3.158
C3 1.605 1.689 0.027 0.859 1.416 -1.199
C4 0.417 1.065 -0.280 -0.895 -1.991 1.207
C5 -0.184 0.200 0.697 1.330 0.744 0.707
C6 -1.422 -0.601 0.428 -0.878 0.440 -3.008
C7 -2.403 0.112 -0.526 -0.753 2.963 3.339
C8 -2.693 -0.139 -1.775 0.546 -0.420 -0.320
C9 -2.021 -1.224 -2.500 0.507 -0.474 0.627
C10 -0.882 -1.869 -1.662 1.812 1.562 -3.863
C11 -1.211 -1.948 -0.261 0.887 -1.469 2.481
S12 0.036 -2.938 0.689 -3.222 -2.501 0.403
C13 0.483 0.136 2.000 -6.307 -2.792 -2.170
C14 1.541 0.887 2.149 2.974 -0.332 7.210
H15 3.146 3.407 1.893 0.990 -0.653 -0.531
H16 4.035 1.914 2.526 -0.858 1.024 -2.333
H17 4.137 2.410 0.693 0.512 0.183 -0.322
H18 2.059 2.309 -0.767 -0.120 -0.368 0.487
H19 0.011 1.108 -1.283 -0.107 0.200 0.144
H20 -1.982 -0.741 1.301 -0.462 -0.369 1.546
H21 -2.953 1.002 -0.020 0.977 -1.469 -0.890
H22 -3.366 0.487 -2.306 -0.636 0.357 -0.288
H23 -1.765 -0.855 -3.472 0.836 0.029 -0.561
H24 -2.712 -1.991 -2.691 -1.281 -1.145 -0.355
H25 -0.558 -2.820 -2.149 -0.415 0.549 0.718
H26 -0.018 -1.168 -1.811 -0.338 -0.661 0.328
H27 -2.072 -2.606 -0.181 -0.480 0.220 0.436
H28 1.021 -2.224 0.510 2.946 2.327 -0.641
H29 -0.064 -0.492 2.833 1.548 1.392 -1.691
H30 1.935 0.839 3.233 -0.170 0.223 -1.640

# O=[N+]([O-])c1ccc(CC=C=CCO)cc1

Energy above the relaxed shape: 2.449 eV

atom x y z Fx Fy Fz
O1 3.290 2.457 1.316 2.111 8.188 -0.391
N2 3.130 1.352 1.454 -2.775 -8.117 -0.712
O3 3.956 0.458 1.584 0.865 0.103 0.508
C4 1.728 0.864 1.260 -1.126 4.792 0.741
C5 1.472 -0.431 1.406 -1.491 0.689 -0.588
C6 0.170 -0.825 1.314 -2.785 -0.337 0.054
C7 -0.906 0.068 1.184 0.059 0.092 -1.103
C8 -2.400 -0.360 0.934 3.699 0.668 -1.256
C9 -2.641 -0.701 -0.555 -3.123 -0.040 6.393
C10 -1.841 -0.528 -1.457 7.360 2.592 -7.950
C11 -0.845 -0.215 -2.384 -2.758 -3.985 2.593
C12 0.225 -1.396 -2.696 -2.748 2.473 2.087
O13 1.395 -0.822 -2.225 2.038 -0.559 -1.987
C14 -0.576 1.436 1.029 -0.943 -1.002 0.417
C15 0.668 1.924 1.127 4.827 -1.060 0.143
H16 2.242 -1.079 1.487 2.214 -2.061 0.438
H17 -0.061 -1.864 1.350 -0.111 -0.721 0.106
H18 -2.998 0.431 1.301 -0.980 0.590 0.225
H19 -2.495 -1.234 1.484 -0.816 -1.614 1.160
H20 -3.578 -1.116 -0.689 -1.833 -0.835 -0.568
H21 -0.882 0.707 -2.927 0.287 0.215 -0.175
H22 0.220 -1.481 -3.764 0.663 -0.405 -0.447
H23 -0.095 -2.346 -2.175 0.380 0.989 -0.637
H24 1.468 -0.722 -1.297 -0.597 -0.121 1.208
H25 -1.356 2.101 0.861 -1.406 1.128 -0.216
H26 1.048 2.996 1.083 -1.011 -1.663 -0.040

# CN(C)CC(=O)O/N=C/CCO

Energy above the relaxed shape: 5.625 eV

atom x y z Fx Fy Fz
C1 2.765 1.988 -0.322 1.143 2.384 -3.351
N2 1.699 2.448 0.462 -3.099 3.237 -0.445
C3 1.618 4.077 0.393 -6.316 -5.806 -4.699
C4 0.375 1.996 -0.175 3.321 -3.270 9.910
C5 0.295 0.443 0.169 1.529 -1.190 1.429
O6 1.165 -0.295 0.663 -2.709 2.486 -1.650
O7 -0.984 -0.029 -0.169 2.365 1.329 0.498
N8 -0.968 -1.406 -0.023 -7.286 -1.568 -1.066
C9 -2.354 -1.753 -0.149 3.995 0.860 0.863
C10 -2.585 -3.308 -0.084 -12.646 10.102 1.621
C11 -1.532 -4.039 -0.025 8.493 -9.936 -3.843
O12 -0.632 -4.047 1.041 -0.649 0.704 -0.022
H13 2.627 2.356 -1.496 0.397 -0.946 2.313
H14 2.857 0.933 -0.312 0.252 -0.858 0.135
H15 3.667 2.525 0.018 -0.102 -0.680 -0.160
H16 2.417 4.496 0.682 5.950 2.789 2.600
H17 0.740 4.220 0.996 -0.093 0.789 0.162
H18 1.432 4.414 -0.738 0.200 -0.745 2.228
H19 -0.449 2.387 0.325 -1.332 1.162 0.330
H20 0.397 1.941 -1.100 -0.069 0.738 -8.984
H21 -3.233 -0.908 -0.132 2.404 -2.232 -0.226
H22 -3.445 -3.450 -0.881 2.148 -0.483 1.212
H23 -3.277 -3.280 0.930 1.553 -0.668 -1.955
H24 -0.917 -3.936 -1.068 -1.081 -0.035 2.100
H25 -1.906 -5.125 -0.132 0.754 1.204 0.316
H26 -0.244 -3.187 0.906 0.877 0.633 0.684

# O=C(CF)CCCl

Energy above the relaxed shape: 1.811 eV

atom x y z Fx Fy Fz
O1 -0.022 0.018 1.800 -0.172 0.848 1.338
C2 0.388 0.248 0.685 0.694 -1.484 1.397
C3 1.680 1.025 0.531 -0.303 0.233 -0.354
F4 2.017 1.197 -0.796 0.070 -0.015 0.000
C5 -0.255 -0.463 -0.381 -0.066 6.842 -5.444
C6 -1.582 -0.959 -0.241 -1.428 -2.564 1.387
Cl7 -2.387 -1.481 -1.746 0.377 0.238 0.119
H8 2.481 0.483 1.031 -0.064 -0.064 -0.009
H9 1.563 2.003 0.995 -0.009 -0.018 0.016
H10 0.371 -0.814 -1.153 0.802 -1.200 -0.535
H11 -0.525 0.674 -1.185 0.877 -2.395 1.839
H12 -1.376 -1.851 0.340 -1.072 -0.607 0.273
H13 -2.289 -0.344 0.305 0.296 0.184 -0.026

# O=[N+]([O-])[C@H]1N[C@@H]1C1CC1

Energy above the relaxed shape: 1.193 eV

atom x y z Fx Fy Fz
O1 0.856 2.548 -2.451 -3.411 5.527 -12.944
N2 1.125 2.169 -1.486 4.856 -5.983 16.775
O3 1.803 2.719 -0.503 -1.220 -0.147 -2.599
C4 0.697 0.757 -1.026 -0.202 0.442 -0.818
N5 1.363 0.072 0.051 0.112 0.264 -0.239
C6 0.018 0.606 0.283 -0.022 0.210 -0.135
C7 -1.079 -0.381 0.474 0.001 -0.008 0.015
C8 -0.900 -1.797 0.015 -0.008 -0.004 -0.008
C9 -0.890 -1.479 1.482 -0.036 -0.007 -0.004
H10 0.417 0.218 -1.917 -0.083 -0.285 0.006
H11 2.048 0.707 0.453 -0.031 0.030 -0.042
H12 -0.037 1.517 0.868 0.026 -0.028 -0.024
H13 -2.071 0.040 0.392 0.000 -0.008 -0.002
H14 -1.764 -2.299 -0.393 0.003 -0.010 0.005
H15 0.050 -2.053 -0.430 -0.003 0.008 -0.003
H16 0.067 -1.521 1.979 0.015 0.001 0.006
H17 -1.740 -1.770 2.079 0.002 -0.003 0.007

# CC#CC[C@H](F)C#N

Energy above the relaxed shape: 0.595 eV

atom x y z Fx Fy Fz
C1 -1.408 -0.965 -2.303 -0.003 0.025 -0.009
C2 -1.000 -0.324 -1.057 -0.001 -0.021 -0.033
C3 -0.667 0.220 -0.034 -0.156 0.060 -0.028
C4 -0.197 0.839 1.200 0.234 -1.338 0.289
C5 1.082 0.062 1.689 1.482 9.707 -1.541
F6 1.469 0.746 2.877 -0.318 -1.224 -0.542
C7 2.194 0.391 0.708 -0.745 -1.142 0.695
N8 3.046 0.551 -0.058 -0.033 0.183 0.012
H9 -0.575 -0.998 -3.002 -0.006 -0.004 0.000
H10 -1.745 -1.982 -2.120 -0.005 -0.009 -0.004
H11 -2.222 -0.412 -2.767 0.015 -0.014 0.008
H12 -0.024 1.905 1.062 0.410 -0.165 0.121
H13 -0.928 0.718 2.000 -0.093 0.051 -0.045
H14 0.958 -0.879 1.820 -0.780 -6.107 1.079

# CO[SiH2]CC(=O)O

Energy above the relaxed shape: 0.417 eV

atom x y z Fx Fy Fz
C1 1.737 0.722 1.095 2.603 -1.317 0.345
O2 1.587 -0.368 0.174 0.782 0.988 0.284
Si3 0.299 -1.305 0.211 -1.431 -1.592 -0.197
C4 -1.350 -0.308 0.067 1.712 -0.643 -1.500
C5 -1.180 0.724 -1.002 -1.788 -3.518 -1.523
O6 -0.838 1.831 -0.854 0.921 2.485 0.216
O7 -1.497 0.188 -2.284 0.010 -1.269 3.411
H8 2.801 1.058 1.020 -0.867 -0.268 0.021
H9 1.129 1.519 0.827 -1.307 1.349 -0.348
H10 1.597 0.397 2.135 -0.255 0.062 -0.276
H11 0.430 -2.296 -0.949 -0.113 0.709 0.764
H12 0.179 -2.061 1.523 0.083 0.339 -0.542
H13 -1.504 0.185 0.976 -0.423 0.642 1.410
H14 -2.090 -1.060 -0.149 -0.447 -0.004 -0.141
H15 -1.304 0.877 -2.858 0.523 2.039 -1.924